Computed reaction energies (gas phase, 298.15 K, ±0.03 eV)

| reaction | heat of reaction (eV) | Gibbs energy of reaction (eV) | log10 K |
| --- | --- | --- | --- |
| CC(=O)CCCCC(C)=O + NO → CC(=O)CCCCC(C)=NO + O | -0.377 | -0.327 | 5.5 |
| CC(=O)CCCCC(C)=O + O → CC(=O)CCCCC(C)(O)O | -0.111 | 0.332 | -5.6 |
| CC(=O)CCCCC(C)C + C → CCC(C)=O + CCCC(C)C | 0.120 | -0.002 | 0.0 |
| CC(=O)CCCCC(C)C + CN → CN=C(C)CCCCC(C)C + O | 0.027 | 0.084 | -1.4 |
| CC(=O)CCCCC(F)(F)F + CO → COC(C)(O)CCCCC(F)(F)F | -0.331 | 0.301 | -5.1 |
| CC(=O)CCCCC(F)(F)F + NO → CC(CCCCC(F)(F)F)=NO + O | -0.454 | -0.337 | 5.7 |
| CC(=O)CCCCNC(C)=O + [H][H] → CC(=O)NCCCCC(C)O | -0.666 | -0.212 | 3.6 |
| CC(=O)CCCCNC(C)=O + C#N → CC(=O)NCCCCC(C)(O)C#N | -0.422 | 0.117 | -2.0 |
| CC(=O)CCCF + NO → CC(CCCF)=NO + O | -0.427 | -0.326 | 5.5 |
| CC(=O)CCCF + O → CC(O)(O)CCCF | -0.191 | 0.361 | -6.1 |
| CC(=O)CCCOP(=O)(O)O + O → CC(O)(O)CCCOP(=O)(O)O | -0.121 | 0.408 | -6.9 |
| CC(=O)CCCOP(=O)(O)O + CN → CN=C(C)CCCOP(=O)(O)O + O | -0.116 | -0.043 | 0.7 |